Conformers of CC(=O)N[C@@H]1CCc2ccncc2[C@H]1OC(F)(F)F, computed (isolated molecules, atoms numbered as in the SMILES, hydrogens last, from a machine-learned potential, ±0.004 eV)

conformer,shape,energy above the lowest (eV)
1,C1-C2-N4-C5 -175°; C2-N4-C5-C6 -77°; C13-C14-O15-C16 -118°; C14-O15-C16-F17 178°,0.000
2,C1-C2-N4-C5 178°; C2-N4-C5-C6 -165°; C13-C14-O15-C16 -131°; C14-O15-C16-F17 62°,0.009
3,C1-C2-N4-C5 178°; C2-N4-C5-C6 -80°; C13-C14-O15-C16 -131°; C14-O15-C16-F17 -57°,0.015
4,C1-C2-N4-C5 176°; C2-N4-C5-C6 -79°; C13-C14-O15-C16 -132°; C14-O15-C16-F17 -57°,0.015
5,C1-C2-N4-C5 174°; C2-N4-C5-C6 62°; C13-C14-O15-C16 -110°; C14-O15-C16-F17 56°,0.018